**Tautomeric equilibria, computed (isolated molecules, 298.15 K, ±2 kJ/mol)**

{"tautomer_a": "C#CCCNC(O)=C(N)OC(F)(F)F", "tautomer_b": "C#CCCNC(=O)C(N)OC(F)(F)F", "delta_h_a_to_b_kj_per_mol": -117, "delta_g_a_to_b_kj_per_mol": -118}
{"tautomer_a": "C#CCCN=C(O)C(N)OC(F)(F)F", "tautomer_b": "C#CCCNC(=O)C(N)OC(F)(F)F", "delta_h_a_to_b_kj_per_mol": -64, "delta_g_a_to_b_kj_per_mol": -66}
{"tautomer_a": "C#CCCNC(O)C(=N)OC(F)(F)F", "tautomer_b": "C#CCCNC(=O)C(N)OC(F)(F)F", "delta_h_a_to_b_kj_per_mol": -84, "delta_g_a_to_b_kj_per_mol": -86}
{"tautomer_a": "C#CCC=C(S)c1ccc(C#N)cc1", "tautomer_b": "C#CCCC(=S)c1ccc(C#N)cc1", "delta_h_a_to_b_kj_per_mol": -2, "delta_g_a_to_b_kj_per_mol": 2}
{"tautomer_a": "C=CCNC(S)=C(O)O", "tautomer_b": "C=CCNC(S)C(=O)O", "delta_h_a_to_b_kj_per_mol": -82, "delta_g_a_to_b_kj_per_mol": -82}
{"tautomer_a": "C=CCNC(=S)C(O)O", "tautomer_b": "C=CCNC(S)C(=O)O", "delta_h_a_to_b_kj_per_mol": -18, "delta_g_a_to_b_kj_per_mol": -18}
{"tautomer_a": "C=CCN=C(S)C(O)O", "tautomer_b": "C=CCNC(S)C(=O)O", "delta_h_a_to_b_kj_per_mol": -57, "delta_g_a_to_b_kj_per_mol": -58}
{"tautomer_a": "OC(O)=CC(O)=C1CO1", "tautomer_b": "O=C(O)CC(=O)C1CO1", "delta_h_a_to_b_kj_per_mol": -166, "delta_g_a_to_b_kj_per_mol": -162}
{"tautomer_a": "O=C(O)C=C(O)C1CO1", "tautomer_b": "O=C(O)CC(=O)C1CO1", "delta_h_a_to_b_kj_per_mol": 12, "delta_g_a_to_b_kj_per_mol": 9}
{"tautomer_a": "O=C(C=C(O)O)C1CO1", "tautomer_b": "O=C(O)CC(=O)C1CO1", "delta_h_a_to_b_kj_per_mol": -15, "delta_g_a_to_b_kj_per_mol": -18}
{"tautomer_a": "O=C(O)CC(O)=C1CO1", "tautomer_b": "O=C(O)CC(=O)C1CO1", "delta_h_a_to_b_kj_per_mol": -80, "delta_g_a_to_b_kj_per_mol": -79}
{"tautomer_a": "C1Cc2[nH]nnc2CS1", "tautomer_b": "C1Cc2nn[nH]c2CS1", "delta_h_a_to_b_kj_per_mol": 2, "delta_g_a_to_b_kj_per_mol": 2}
{"tautomer_a": "C1Cc2n[nH]nc2CS1", "tautomer_b": "C1Cc2nn[nH]c2CS1", "delta_h_a_to_b_kj_per_mol": 19, "delta_g_a_to_b_kj_per_mol": 18}
{"tautomer_a": "C=C(O)C(=O)C=C(O)OC(C)=O", "tautomer_b": "CC(=O)OC(=O)CC(=O)C(C)=O", "delta_h_a_to_b_kj_per_mol": -37, "delta_g_a_to_b_kj_per_mol": -44}
{"tautomer_a": "C=C(O)OC(=O)C=C(O)C(=C)O", "tautomer_b": "CC(=O)OC(=O)CC(=O)C(C)=O", "delta_h_a_to_b_kj_per_mol": -114, "delta_g_a_to_b_kj_per_mol": -120}
{"tautomer_a": "C=C(O)OC(=O)CC(=O)C(=C)O", "tautomer_b": "CC(=O)OC(=O)CC(=O)C(C)=O", "delta_h_a_to_b_kj_per_mol": -102, "delta_g_a_to_b_kj_per_mol": -108}
{"tautomer_a": "C=C(O)OC(O)=CC(=O)C(C)=O", "tautomer_b": "CC(=O)OC(=O)CC(=O)C(C)=O", "delta_h_a_to_b_kj_per_mol": -109, "delta_g_a_to_b_kj_per_mol": -114}
{"tautomer_a": "COC(O)=CC(O)=CC=CC(C)C", "tautomer_b": "COC(=O)CC(=O)C=CCC(C)C", "delta_h_a_to_b_kj_per_mol": -113, "delta_g_a_to_b_kj_per_mol": -113}
{"tautomer_a": "COC(=O)C=C(O)C=CCC(C)C", "tautomer_b": "COC(=O)CC(=O)C=CCC(C)C", "delta_h_a_to_b_kj_per_mol": 9, "delta_g_a_to_b_kj_per_mol": 5}
{"tautomer_a": "COC(=O)CC(O)=CC=CC(C)C", "tautomer_b": "COC(=O)CC(=O)C=CCC(C)C", "delta_h_a_to_b_kj_per_mol": -25, "delta_g_a_to_b_kj_per_mol": -27}
{"tautomer_a": "CC(=O)N=c1cc(S(C)(=O)=O)cc[nH]1", "tautomer_b": "CC(=O)Nc1cc(S(C)(=O)=O)ccn1", "delta_h_a_to_b_kj_per_mol": -37, "delta_g_a_to_b_kj_per_mol": -40}
{"tautomer_a": "C=C(O)N=c1cc(S(C)(=O)=O)cc[nH]1", "tautomer_b": "CC(=O)Nc1cc(S(C)(=O)=O)ccn1", "delta_h_a_to_b_kj_per_mol": -142, "delta_g_a_to_b_kj_per_mol": -145}
{"tautomer_a": "C=C(O)Nc1cc(S(C)(=O)=O)ccn1", "tautomer_b": "CC(=O)Nc1cc(S(C)(=O)=O)ccn1", "delta_h_a_to_b_kj_per_mol": -90, "delta_g_a_to_b_kj_per_mol": -94}
{"tautomer_a": "CC(O)=Nc1cc(S(C)(=O)=O)ccn1", "tautomer_b": "CC(=O)Nc1cc(S(C)(=O)=O)ccn1", "delta_h_a_to_b_kj_per_mol": -26, "delta_g_a_to_b_kj_per_mol": -30}
{"tautomer_a": "C=C(O)N=c1[nH]c(N(C)C)co1", "tautomer_b": "CC(=O)Nc1nc(N(C)C)co1", "delta_h_a_to_b_kj_per_mol": -127, "delta_g_a_to_b_kj_per_mol": -129}
{"tautomer_a": "CC(O)=Nc1nc(N(C)C)co1", "tautomer_b": "CC(=O)Nc1nc(N(C)C)co1", "delta_h_a_to_b_kj_per_mol": -8, "delta_g_a_to_b_kj_per_mol": -10}
{"tautomer_a": "C=C(O)Nc1nc(N(C)C)co1", "tautomer_b": "CC(=O)Nc1nc(N(C)C)co1", "delta_h_a_to_b_kj_per_mol": -80, "delta_g_a_to_b_kj_per_mol": -82}
{"tautomer_a": "CC(=O)N=c1[nH]c(N(C)C)co1", "tautomer_b": "CC(=O)Nc1nc(N(C)C)co1", "delta_h_a_to_b_kj_per_mol": -21, "delta_g_a_to_b_kj_per_mol": -21}
{"tautomer_a": "C=Cc1ccc2[nH]c(Cc3ccccc3)nc2c1", "tautomer_b": "C=Cc1ccc2nc(Cc3ccccc3)[nH]c2c1", "delta_h_a_to_b_kj_per_mol": 0, "delta_g_a_to_b_kj_per_mol": -1}
{"tautomer_a": "C=Cc1ccc2c(c1)NC(=Cc1ccccc1)N2", "tautomer_b": "C=Cc1ccc2nc(Cc3ccccc3)[nH]c2c1", "delta_h_a_to_b_kj_per_mol": -66, "delta_g_a_to_b_kj_per_mol": -65}
{"tautomer_a": "CC=c1ccc2nc(=Cc3ccccc3)[nH]c2c1", "tautomer_b": "C=Cc1ccc2nc(Cc3ccccc3)[nH]c2c1", "delta_h_a_to_b_kj_per_mol": -89, "delta_g_a_to_b_kj_per_mol": -87}
{"tautomer_a": "CC=c1ccc2c(c1)N=C(Cc1ccccc1)N=2", "tautomer_b": "C=Cc1ccc2nc(Cc3ccccc3)[nH]c2c1", "delta_h_a_to_b_kj_per_mol": -90, "delta_g_a_to_b_kj_per_mol": -89}
{"tautomer_a": "CN(C)COC(O)=CC(=O)O", "tautomer_b": "CN(C)COC(=O)CC(=O)O", "delta_h_a_to_b_kj_per_mol": -49, "delta_g_a_to_b_kj_per_mol": -52}
{"tautomer_a": "CN(C)COC(=O)C=C(O)O", "tautomer_b": "CN(C)COC(=O)CC(=O)O", "delta_h_a_to_b_kj_per_mol": -33, "delta_g_a_to_b_kj_per_mol": -36}
{"tautomer_a": "CC(=O)C(=CO)Cc1ccc(N)cc1", "tautomer_b": "CC(=O)C(C=O)Cc1ccc(N)cc1", "delta_h_a_to_b_kj_per_mol": 15, "delta_g_a_to_b_kj_per_mol": 10}
{"tautomer_a": "C=C(O)C(C=O)Cc1ccc(N)cc1", "tautomer_b": "CC(=O)C(C=O)Cc1ccc(N)cc1", "delta_h_a_to_b_kj_per_mol": -48, "delta_g_a_to_b_kj_per_mol": -52}
{"tautomer_a": "C=C(O)C(=CO)Cc1ccc(N)cc1", "tautomer_b": "CC(=O)C(C=O)Cc1ccc(N)cc1", "delta_h_a_to_b_kj_per_mol": -58, "delta_g_a_to_b_kj_per_mol": -63}
{"tautomer_a": "CC(O)=C(C=O)Cc1ccc(N)cc1", "tautomer_b": "CC(=O)C(C=O)Cc1ccc(N)cc1", "delta_h_a_to_b_kj_per_mol": 10, "delta_g_a_to_b_kj_per_mol": 6}